**Geometry, computed (isolated molecules, Å, at the energy minimum)**

CO/C=N/CCN, C4H10N2O

Rotational constants (GHz): 5.729, 1.300, 1.234

17
C4H10N2O
C -0.349 0.285 -1.409
N -0.188 0.639 -0.009
H -0.218 0.300 2.617
N 0.216 -2.047 -1.009
H 0.582 0.406 -1.974
C 0.976 0.963 0.357
H -0.577 1.979 2.200
H 0.319 -1.895 -0.014
H 1.852 1.004 -0.289
O 1.293 1.306 1.612
H 0.621 1.622 3.480
H -1.779 -1.250 -1.016
H -0.972 -1.386 -2.582
C 0.204 1.299 2.533
C -0.816 -1.154 -1.528
H -0.058 -3.012 -1.129
H -1.105 0.942 -1.841

CO/C=N/CF, C3H6FNO

Rotational constants (GHz): 12.164, 1.806, 1.604

12
C3H6FNO
C -0.092 -0.151 -0.793
F -2.689 -0.108 -0.522
H -0.711 -0.323 -1.667
H -2.190 1.099 0.993
H 1.922 -0.735 0.777
H -2.178 -0.653 1.333
N -0.513 0.079 0.375
O 1.207 -0.211 -1.098
H 3.096 -0.110 -0.417
C 2.100 -0.001 -0.005
H 1.961 0.995 0.411
C -1.913 0.118 0.612

CO/C=N/C[S@](C)=O, C4H9NO2S

Rotational constants (GHz): 3.303, 0.969, 0.938

17
C4H9NO2S
H -2.462 2.751 0.494
H 0.201 -2.164 -2.470
H 2.397 -0.225 0.115
H -1.587 1.682 -0.639
H -0.516 -0.333 2.162
N 0.466 0.480 0.495
H 1.677 -0.870 1.610
C -0.466 0.394 1.355
C 1.468 -0.538 0.589
C -1.556 2.181 0.327
O -1.511 1.217 1.379
S 0.925 -2.078 -0.242
H 1.544 -1.004 -2.282
H -0.109 -0.556 -1.747
O -0.400 -2.396 0.346
C 0.608 -1.364 -1.858
H -0.680 2.824 0.364

CO/C=N\C[S@](C)=O, C4H9NO2S

Rotational constants (GHz): 3.208, 1.195, 1.026

17
C4H9NO2S
H -1.838 -1.621 -1.164
N 0.983 -0.301 0.858
H -0.244 1.686 1.847
C -1.024 -2.342 -1.136
O -1.213 0.939 -0.674
H -0.892 -2.802 -2.109
O 0.193 -1.662 -0.837
S 0.006 1.772 -0.514
H 2.223 1.246 0.189
C 1.398 0.627 -0.157
C -0.095 2.487 1.129
H 0.820 3.039 1.338
C 0.329 -1.307 0.451
H 1.645 0.177 -1.119
H -1.226 -3.114 -0.392
H -0.946 3.163 1.116
H -0.119 -1.987 1.173

CO/C=N\Cc1ccccc1, C9H11NO

Rotational constants (GHz): 4.197, 0.446, 0.406

22
C9H11NO
C 0.490 -0.272 2.254
C -3.211 -0.471 -3.070
N -0.202 0.283 -1.376
C -0.419 -0.329 -0.075
H -4.084 -1.024 -2.741
H -3.501 0.546 -3.330
H 1.323 -0.229 4.228
H 3.869 1.150 1.075
C 2.922 0.749 1.410
C 0.689 -0.014 0.898
H -2.776 -0.964 -3.940
C 1.914 0.500 0.483
H -1.375 -0.006 0.346
O -2.298 -0.475 -1.977
C -1.132 0.172 -2.218
C 2.719 0.487 2.759
H 3.503 0.682 3.477
H 2.063 0.712 -0.565
H -0.462 -0.666 2.587
H -0.494 -1.414 -0.196
C 1.495 -0.026 3.180
H -1.037 0.607 -3.210